## Torsional profiles of N=CS (computed, isolated molecules, the rest relaxed at each angle, atoms numbered as in the SMILES, hydrogens last, from a machine-learned potential, ±0.1 kcal/mol)

{"n1_c2_s3_h6_angle_degrees": -120, "torsional_energy_kcal_per_mol": 2.8}
{"n1_c2_s3_h6_angle_degrees": -60, "torsional_energy_kcal_per_mol": 3.6}
{"n1_c2_s3_h6_angle_degrees": 0, "torsional_energy_kcal_per_mol": 0.1}
{"n1_c2_s3_h6_angle_degrees": 60, "torsional_energy_kcal_per_mol": 3.6}
{"n1_c2_s3_h6_angle_degrees": 120, "torsional_energy_kcal_per_mol": 2.8}
{"n1_c2_s3_h6_angle_degrees": 180, "torsional_energy_kcal_per_mol": 0.0}